Distorted molecules: calculated positions (Å) and forces (eV/Å, ±0.009); atoms in the order of the SMILES, hydrogens last

C=C[C@H](CC#N)N/C=C/OC(F)(F)F:

Energy above the relaxed shape: 4.416 eV

atom x y z Fx Fy Fz
C1 1.145 -0.941 1.740 1.387 2.884 -0.757
C2 1.383 -0.344 0.440 5.051 1.377 13.229
C3 0.819 -0.761 -0.640 -2.884 -9.305 -6.823
C4 1.894 -1.592 -1.684 -4.706 3.078 -1.051
C5 2.838 -0.615 -2.065 -1.298 -1.971 -0.194
N6 3.523 0.238 -2.341 2.219 2.763 -0.799
N7 0.186 0.196 -1.365 0.553 2.168 -3.397
C8 -0.924 0.773 -0.866 2.107 5.078 -7.229
C9 -1.534 0.418 0.133 -7.667 1.194 4.097
O10 -2.944 1.139 0.223 3.387 -0.628 3.473
C11 -3.020 1.600 1.567 1.237 0.146 -0.904
F12 -4.162 2.111 1.742 -2.883 1.968 -0.583
F13 -2.094 2.574 1.947 -0.671 -1.588 -1.173
F14 -2.983 0.670 2.512 1.395 -1.213 -0.208
H15 1.631 -0.493 2.776 -1.161 -1.262 -3.086
H16 0.378 -1.719 1.876 0.436 0.374 -0.200
H17 2.195 0.448 0.457 -1.204 -0.789 -0.359
H18 0.093 -1.779 -0.412 1.367 2.948 -0.500
H19 1.212 -2.004 -2.482 1.002 0.852 0.444
H20 2.308 -2.365 -1.230 1.847 -3.278 2.399
H21 0.847 0.874 -1.789 -0.704 -0.676 0.233
H22 -1.348 1.675 -1.488 1.025 -1.863 1.343
H23 -1.482 -0.423 0.682 0.166 -2.255 2.044

CC#CCC(=S)c1ccc(C)cc1:

Energy above the relaxed shape: 0.280 eV

atom x y z Fx Fy Fz
C1 -2.531 -3.442 0.153 -0.064 0.013 -0.016
C2 -2.550 -2.040 -0.254 -0.023 -0.081 0.028
C3 -2.562 -0.882 -0.589 0.523 -0.903 0.206
C4 -2.464 0.498 -0.952 -4.468 1.752 0.120
C5 -1.773 1.384 0.028 1.001 -0.004 0.302
S6 -2.563 2.489 0.930 -0.072 -0.139 -0.162
C7 -0.316 1.164 0.098 0.155 0.219 0.216
C8 0.326 0.279 -0.775 0.046 -0.019 0.009
C9 1.703 0.094 -0.715 -0.018 0.012 0.013
C10 2.480 0.776 0.216 -0.014 0.004 -0.009
C11 3.964 0.573 0.293 0.012 -0.016 0.004
C12 1.837 1.658 1.091 0.036 0.016 0.032
C13 0.470 1.851 1.035 0.034 -0.021 -0.015
H14 -3.003 -3.565 1.125 -0.006 -0.007 0.001
H15 -1.508 -3.807 0.223 0.005 0.003 -0.003
H16 -3.065 -4.059 -0.567 0.008 0.005 0.016
H17 -3.585 0.911 -0.973 2.151 -0.814 -0.016
H18 -2.147 0.661 -1.957 0.659 -0.026 -0.712
H19 -0.240 -0.284 -1.501 0.031 0.004 0.001
H20 2.176 -0.595 -1.402 0.004 -0.003 -0.005
H21 4.242 0.117 1.244 0.000 0.003 0.000
H22 4.315 -0.074 -0.507 0.001 -0.001 -0.003
H23 4.492 1.523 0.221 0.001 0.009 0.000
H24 2.422 2.199 1.824 -0.005 -0.009 -0.013
H25 -0.016 2.536 1.715 0.002 0.001 0.002